Calculated enthalpies of homolysis of Fc1ccc(C2=CC2OC(F)(F)F)cc1 (gas phase, 298.15 K, from a machine-learned potential, ±3 kJ/mol):

{"bond": "C-O", "radicals_formed": "[O]C1C=C1c1ccc(F)cc1 + F[C](F)F", "enthalpy_of_homolysis_kj_per_mol": 398.9}
{"bond": "C-H", "radicals_formed": "Fc1ccc(C2=C[C]2OC(F)(F)F)cc1 + hydrogen atom, [H]", "enthalpy_of_homolysis_kj_per_mol": 429.8}
{"bond": "C-O", "radicals_formed": "Fc1ccc(C2=C[CH]2)cc1 + [O]C(F)(F)F", "enthalpy_of_homolysis_kj_per_mol": 431.2}
{"bond": "C-H", "radicals_formed": "Fc1ccc(C2=[C]C2OC(F)(F)F)cc1 + hydrogen atom, [H]", "enthalpy_of_homolysis_kj_per_mol": 463.2}
{"bond": "C-H", "radicals_formed": "Fc1c[c]c(C2=CC2OC(F)(F)F)cc1 + hydrogen atom, [H]", "enthalpy_of_homolysis_kj_per_mol": 477.0}
{"bond": "C-H", "radicals_formed": "Fc1[c]cc(C2=CC2OC(F)(F)F)cc1 + hydrogen atom, [H]", "enthalpy_of_homolysis_kj_per_mol": 483.3}
{"bond": "C-C", "radicals_formed": "Fc1cc[c]cc1 + FC(F)(F)OC1[C]=C1", "enthalpy_of_homolysis_kj_per_mol": 503.1}
{"bond": "C-F", "radicals_formed": "fluorine atom, [F] + FC(F)(F)OC1C=C1c1cc[c]cc1", "enthalpy_of_homolysis_kj_per_mol": 529.5}
{"bond": "C-F", "radicals_formed": "F[C](F)OC1C=C1c1ccc(F)cc1 + fluorine atom, [F]", "enthalpy_of_homolysis_kj_per_mol": 535.8}